# Bond dissociation enthalpies of Cc1nc2c(o1)CSC(C(F)F)C2O, computed (isolated molecules, 298.15 K, ±0.03 eV)

bond: radicals formed; bond dissociation enthalpy (eV)
C-H: Cc1nc2c(o1)[CH]SC(C(F)F)C2O + [H]; 3.548
C-O: Cc1nc2c(o1)CSC(C(F)F)[CH]2 + [OH]; 3.603
C-H: Cc1nc2c(o1)CSC(C(F)F)[C]2O + [H]; 3.612
C-C: Cc1nc2c(o1)CS[CH]C2O + F[CH]F; 3.812
C-H: [CH2]c1nc2c(o1)CSC(C(F)F)C2O + [H]; 3.891
C-H: Cc1nc2c(o1)CS[C](C(F)F)C2O + [H]; 4.112
C-H: Cc1nc2c(o1)CSC([C](F)F)C2O + [H]; 4.400
O-H: Cc1nc2c(o1)CSC(C(F)F)C2[O] + [H]; 4.704
C-C: [CH3] + OC1c2n[c]oc2CSC1C(F)F; 4.954
C-F: Cc1nc2c(o1)CSC([CH]F)C2O + [F]; 5.183